**Computed conformers (isolated molecules, atoms numbered as in the SMILES, hydrogens last, from a machine-learned potential, ±0.4 kJ/mol)**

C[Si](C)(C)[C@H](Cl)CCc1ccc(C#N)cc1

conformer: shape | ΔE (kJ/mol)
1: C1-Si2-C5-Cl6 63°; Si2-C5-C7-C8 -177°; C5-C7-C8-C9 59°; C7-C8-C9-C10 -98° | 0.00
2: C1-Si2-C5-Cl6 61°; Si2-C5-C7-C8 -175°; C5-C7-C8-C9 -180°; C7-C8-C9-C10 83° | 4.45
3: C1-Si2-C5-Cl6 -72°; Si2-C5-C7-C8 58°; C5-C7-C8-C9 177°; C7-C8-C9-C10 -84° | 8.45
4: C1-Si2-C5-Cl6 -58°; Si2-C5-C7-C8 -175°; C5-C7-C8-C9 175°; C7-C8-C9-C10 -170° | 10.14

C[Si](C)(C)[C@H](Cl)CCc1cccs1

1: C1-Si2-C5-Cl6 -177°; Si2-C5-C7-C8 -175°; C5-C7-C8-C9 57°; C7-C8-C9-C10 -106° | 0.00
2: C1-Si2-C5-Cl6 -177°; Si2-C5-C7-C8 -176°; C5-C7-C8-C9 60°; C7-C8-C9-C10 77° | 3.05
3: C1-Si2-C5-Cl6 -178°; Si2-C5-C7-C8 -176°; C5-C7-C8-C9 177°; C7-C8-C9-C10 -113° | 6.36
4: C1-Si2-C5-Cl6 -178°; Si2-C5-C7-C8 -175°; C5-C7-C8-C9 179°; C7-C8-C9-C10 -98° | 6.38

C[Si](C)(C)CC[C@H](Cl)C(N)=O

1: C1-Si2-C5-C6 178°; Si2-C5-C6-C7 -180°; C5-C6-C7-Cl8 66°; C6-C7-C9-N10 119°; C7-C9-N10-H26 3° | 0.00
2: C1-Si2-C5-C6 63°; Si2-C5-C6-C7 -176°; C5-C6-C7-Cl8 -63°; C6-C7-C9-N10 108°; C7-C9-N10-H26 10° | 1.49
3: C1-Si2-C5-C6 -60°; Si2-C5-C6-C7 -180°; C5-C6-C7-Cl8 -176°; C6-C7-C9-N10 81°; C7-C9-N10-H26 176° | 3.98
4: C1-Si2-C5-C6 60°; Si2-C5-C6-C7 -178°; C5-C6-C7-Cl8 -166°; C6-C7-C9-N10 -176°; C7-C9-N10-H26 -23° | 7.26

C[Si](C)(C)CC[C@H](Cl)C1CC1

1: C1-Si2-C5-C6 61°; Si2-C5-C6-C7 -178°; C5-C6-C7-Cl8 -63°; C6-C7-C9-C10 -85° | 0.00
2: C1-Si2-C5-C6 61°; Si2-C5-C6-C7 178°; C5-C6-C7-Cl8 -174°; C6-C7-C9-C10 -93° | 1.26
3: C1-Si2-C5-C6 -159°; Si2-C5-C6-C7 -60°; C5-C6-C7-Cl8 -60°; C6-C7-C9-C10 -89° | 2.22
4: C1-Si2-C5-C6 -61°; Si2-C5-C6-C7 -178°; C5-C6-C7-Cl8 -64°; C6-C7-C9-C10 156° | 3.82
5: C1-Si2-C5-C6 60°; Si2-C5-C6-C7 177°; C5-C6-C7-Cl8 -174°; C6-C7-C9-C10 151° | 4.95

C[Si](C)(C)CC[C@H](Cl)[C@@H]1CO1

1: C1-Si2-C5-C6 63°; Si2-C5-C6-C7 -178°; C5-C6-C7-Cl8 -69°; C6-C7-C9-C10 23° | 0.00
2: C1-Si2-C5-C6 175°; Si2-C5-C6-C7 178°; C5-C6-C7-Cl8 -71°; C6-C7-C9-C10 22° | 0.04
3: C1-Si2-C5-C6 -180°; Si2-C5-C6-C7 -178°; C5-C6-C7-Cl8 65°; C6-C7-C9-C10 -87° | 2.84
4: C1-Si2-C5-C6 176°; Si2-C5-C6-C7 -80°; C5-C6-C7-Cl8 -72°; C6-C7-C9-C10 21° | 4.49
5: C1-Si2-C5-C6 57°; Si2-C5-C6-C7 -178°; C5-C6-C7-Cl8 -161°; C6-C7-C9-C10 45° | 4.65

C[Si](C)(C)CC[C@H](Cl)[N+](=O)[O-]

1: C1-Si2-C5-C6 63°; Si2-C5-C6-C7 180°; C5-C6-C7-Cl8 179°; C6-C7-N9-O10 -123° | 0.00
2: C1-Si2-C5-C6 178°; Si2-C5-C6-C7 -180°; C5-C6-C7-Cl8 63°; C6-C7-N9-O10 -72° | 2.56
3: C1-Si2-C5-C6 -62°; Si2-C5-C6-C7 179°; C5-C6-C7-Cl8 -67°; C6-C7-N9-O10 -99° | 2.72
4: C1-Si2-C5-C6 159°; Si2-C5-C6-C7 67°; C5-C6-C7-Cl8 179°; C6-C7-N9-O10 -122° | 5.75
5: C1-Si2-C5-C6 -160°; Si2-C5-C6-C7 -61°; C5-C6-C7-Cl8 -63°; C6-C7-N9-O10 -94° | 6.63